Geometry (computed, gas phase, Å, at the energy minimum)

O=C(N[C@@H]1OO[C@H]2CCCC[C@H]21)c1cc2c(nn1)CCCC2, C16H21N3O3:

Rotational constants (GHz): 0.998, 0.108, 0.102

43
O=C(N[C@@H]1OO[C@H]2CCCC[C@H]21)c1cc2c(nn1)CCCC2
H -0.200 2.018 -2.216
H -0.732 2.257 -4.761
H -3.586 -0.123 -5.164
H -2.997 -0.887 -6.629
C 1.540 -0.231 1.934
H -0.894 -1.141 3.625
N -0.925 -1.710 -2.686
H 2.399 0.414 1.753
C 0.586 0.347 2.982
H 0.325 -1.862 5.659
N -0.328 -1.273 -1.586
H -1.137 -1.915 -5.462
C -1.924 -1.460 -4.855
H -2.394 2.002 -4.278
C -2.680 -0.435 -5.690
C 1.259 1.370 3.891
H 2.204 -0.438 6.498
H 0.506 1.776 4.571
C 0.593 0.461 -0.179
C -0.428 0.977 -2.400
C -1.278 -0.847 -3.644
N 0.890 -0.528 0.677
H -0.869 0.461 -6.417
H 2.766 1.518 5.407
C 2.412 0.772 4.696
C -0.083 0.027 -1.447
H -0.102 -0.162 5.709
H -0.261 0.804 2.475
H 0.641 -1.478 0.444
O 2.030 -1.416 2.497
C 0.546 -0.891 5.216
O 0.840 1.641 0.040
C 0.168 -0.929 3.747
H -2.285 1.478 -6.629
O 0.817 -2.015 3.061
H 2.625 -1.354 5.069
C -1.494 1.488 -4.629
C 2.013 -0.529 5.429
C -1.052 0.537 -3.549
C -1.801 0.782 -5.944
H 3.249 0.566 4.028
H -2.568 -2.274 -4.525
H 1.609 2.205 3.283

C#C[C@@H]1C[C@@H](C#N)CS1, C7H7NS:

Rotational constants (GHz): 2.290, 1.005, 0.792

16
C#C[C@@H]1C[C@@H](C#N)CS1
S 1.670 1.121 0.346
H -1.003 -0.089 0.992
C 0.004 -0.623 -0.826
C -0.602 1.771 -1.031
H 0.984 -0.015 2.359
H 1.856 -1.107 1.267
C -0.200 -0.761 0.682
C -1.529 2.541 -1.022
C 1.116 -0.311 1.322
H -2.335 3.232 -1.014
H -0.912 -0.811 -1.383
H 0.771 -1.325 -1.152
H 1.054 0.896 -1.966
C -0.556 -2.122 1.078
N -0.815 -3.207 1.383
C 0.496 0.810 -1.036

CS[C@H]1C=C[C@H](S)C=C1, C7H10S2:

Rotational constants (GHz): 2.967, 0.629, 0.613

19
CS[C@H]1C=C[C@H](S)C=C1
C -1.148 0.772 0.476
H 0.766 -0.084 -2.314
H 0.065 2.082 1.580
H -0.150 0.816 -3.537
H 1.773 -1.823 0.629
C -1.323 -0.521 -0.246
H -1.981 1.462 0.442
H 0.060 1.503 -1.915
H -0.274 -2.438 -0.510
C 1.168 0.215 1.200
S 1.656 0.002 2.957
C -0.173 -1.455 -0.067
C 0.960 -1.113 0.549
H 0.520 -0.601 3.329
H -2.254 -1.004 0.060
C -0.077 0.582 -2.478
C -0.016 1.120 1.093
S -1.625 -0.218 -2.030
H 2.053 0.704 0.781